Reaction enthalpies from bond strengths, computed (gas phase, 298.15 K, bond dissociation enthalpies in kcal/mol, ±0.5 kcal/mol)

CC(=O)C(C)OO + chloromethane, CCl -> methyl hydroperoxide, COO + CC(=O)C(C)Cl
Broken: O-C in CC(=O)C(C)OO 62.7, C-Cl in chloromethane, CCl 83.6
Formed: O-C in methyl hydroperoxide, COO 68.0, C-Cl in CC(=O)C(C)Cl 74.3
ΔH = 146.3 - 142.3 = 4.0 kcal/mol

CC(=O)OCCOO + chlorine, ClCl -> CC(=O)OCl + OOCCCl
Broken: O-C in CC(=O)OCCOO 93.2, Cl-Cl in chlorine, ClCl 57.8
Formed: O-Cl in CC(=O)OCl 47.0, C-Cl in OOCCCl 84.8
ΔH = 151.0 - 131.8 = 19.2 kcal/mol